# Computed electron affinities of radicals (gas phase, 298.15 K, from a machine-learned potential, ±0.6 kcal/mol)

| radical | anion | electron affinity (kcal/mol) |
| --- | --- | --- |
| [CH2]C(=O)NC1CSCC1Br | [CH2-]C(=O)NC1CSCC1Br | 46.5 |
| CC(=O)[N]C1CSCC1Br | CC(=O)[N-]C1CSCC1Br | 75.8 |
| [CH2]C(=O)NC1CSCCC2(N(N)C=O)COCSC12 | [CH2-]C(=O)NC1CSCCC2(N(N)C=O)COCSC12 | 48.9 |
| CC(=O)[N]C1CSCCC2(N(N)C=O)COCSC12 | CC(=O)[N-]C1CSCCC2(N(N)C=O)COCSC12 | 84.1 |
| [CH2]C(=O)NC1Cc2c(C(F)F)c[nH]c21 | [CH2-]C(=O)NC1Cc2c(C(F)F)c[nH]c21 | 46.4 |
| CC(=O)[N]C1Cc2c(C(F)F)c[nH]c21 | CC(=O)[N-]C1Cc2c(C(F)F)c[nH]c21 | 73.2 |
| CC(=O)NC1CC2=C1[N]C=C2C(F)F | CC(=O)NC1Cc2c(C(F)F)c[n-]c21 | 69.4 |